Calculated bond dissociation enthalpies (isolated molecules, 298.15 K, ±0.5 kcal/mol):

**CCC1CCCC1C**

| bond | radicals formed | bond dissociation enthalpy (kcal/mol) |
| --- | --- | --- |
| C-H | [CH2]CC1CCCC1C + hydrogen atom, [H] | 101.4 |
| C-H | [CH2]C1CCCC1CC + hydrogen atom, [H] | 101.2 |
| C-H | C[CH]C1CCCC1C + hydrogen atom, [H] | 98.6 |
| C-H | CCC1CC[CH]C1C + hydrogen atom, [H] | 96.6 |
| C-H | CCC1[CH]CCC1C + hydrogen atom, [H] | 96.6 |
| C-H | CCC1C[CH]CC1C + hydrogen atom, [H] | 96.1 |
| C-H | CC[C]1CCCC1C + hydrogen atom, [H] | 95.8 |
| C-H | CCC1CCC[C]1C + hydrogen atom, [H] | 95.1 |
| C-C | methyl radical, [CH3] + [CH2]C1CCCC1C | 89.0 |
| C-C | CCC1[CH]CCC1 + methyl radical, [CH3] | 86.6 |
| C-C | ethyl radical, [CH2]C + CC1[CH]CCC1 | 85.6 |

**CCC1CCCC1C(=O)O**

| bond | radicals formed | bond dissociation enthalpy (kcal/mol) |
| --- | --- | --- |
| C-O | CCC1CCCC1[C]=O + hydroxyl radical, [OH] | 109.3 |
| O-H | CCC1CCCC1C([O])=O + hydrogen atom, [H] | 109.0 |
| C-H | [CH2]CC1CCCC1C(=O)O + hydrogen atom, [H] | 101.6 |
| C-H | C[CH]C1CCCC1C(=O)O + hydrogen atom, [H] | 99.0 |
| C-H | CCC1[CH]CCC1C(=O)O + hydrogen atom, [H] | 97.3 |
| C-H | CCC1CC[CH]C1C(=O)O + hydrogen atom, [H] | 97.1 |
| C-H | CCC1C[CH]CC1C(=O)O + hydrogen atom, [H] | 96.8 |
| C-H | CC[C]1CCCC1C(=O)O + hydrogen atom, [H] | 95.4 |
| C-C | CCC1[CH]CCC1 + O=[C]O | 90.3 |
| C-C | methyl radical, [CH3] + [CH2]C1CCCC1C(=O)O | 90.0 |
| C-H | CCC1CCC[C]1C(=O)O + hydrogen atom, [H] | 89.3 |
| C-C | ethyl radical, [CH2]C + O=C(O)C1[CH]CCC1 | 86.4 |

**CCC1CCCC1C(C)=O**

| bond | radicals formed | bond dissociation enthalpy (kcal/mol) |
| --- | --- | --- |
| C-H | [CH2]CC1CCCC1C(C)=O + hydrogen atom, [H] | 100.9 |
| C-H | C[CH]C1CCCC1C(C)=O + hydrogen atom, [H] | 98.3 |
| C-H | CCC1[CH]CCC1C(C)=O + hydrogen atom, [H] | 97.0 |
| C-H | CCC1CC[CH]C1C(C)=O + hydrogen atom, [H] | 96.8 |
| C-H | CCC1C[CH]CC1C(C)=O + hydrogen atom, [H] | 96.8 |
| C-H | [CH2]C(=O)C1CCCC1CC + hydrogen atom, [H] | 96.5 |
| C-H | CC[C]1CCCC1C(C)=O + hydrogen atom, [H] | 95.3 |
| C-C | methyl radical, [CH3] + [CH2]C1CCCC1C(C)=O | 89.3 |
| C-H | CCC1CCC[C]1C(C)=O + hydrogen atom, [H] | 87.5 |
| C-C | ethyl radical, [CH2]C + CC(=O)C1[CH]CCC1 | 86.2 |
| C-C | CCC1CCCC1[C]=O + methyl radical, [CH3] | 84.3 |
| C-C | CCC1[CH]CCC1 + acetyl radical, C[C]=O | 80.8 |

**CCC1CCCC1C(C)C**

| bond | radicals formed | bond dissociation enthalpy (kcal/mol) |
| --- | --- | --- |
| C-H | [CH2]C(C)C1CCCC1CC + hydrogen atom, [H] | 101.8 |
| C-H | [CH2]CC1CCCC1C(C)C + hydrogen atom, [H] | 101.5 |
| C-H | C[CH]C1CCCC1C(C)C + hydrogen atom, [H] | 98.4 |
| C-H | CCC1[CH]CCC1C(C)C + hydrogen atom, [H] | 97.9 |
| C-H | CCC1C[CH]CC1C(C)C + hydrogen atom, [H] | 97.4 |
| C-H | CCC1CC[CH]C1C(C)C + hydrogen atom, [H] | 96.8 |
| C-H | CCC1CCCC1[C](C)C + hydrogen atom, [H] | 96.6 |
| C-H | CCC1CCC[C]1C(C)C + hydrogen atom, [H] | 96.2 |
| C-H | CC[C]1CCCC1C(C)C + hydrogen atom, [H] | 96.1 |
| C-C | methyl radical, [CH3] + [CH2]C1CCCC1C(C)C | 89.5 |
| C-C | C[CH]C1CCCC1CC + methyl radical, [CH3] | 87.6 |
| C-C | ethyl radical, [CH2]C + CC(C)C1[CH]CCC1 | 85.1 |
| C-C | CCC1[CH]CCC1 + isopropyl radical, C[CH]C | 84.0 |

**CCC1CCCC1C(F)(F)F**

| bond | radicals formed | bond dissociation enthalpy (kcal/mol) |
| --- | --- | --- |
| C-F | CCC1CCCC1[C](F)F + fluorine atom, [F] | 127.6 |
| C-H | [CH2]CC1CCCC1C(F)(F)F + hydrogen atom, [H] | 101.2 |
| C-H | CCC1CC[CH]C1C(F)(F)F + hydrogen atom, [H] | 98.8 |
| C-C | CCC1[CH]CCC1 + F[C](F)F | 98.8 |
| C-H | CCC1CCC[C]1C(F)(F)F + hydrogen atom, [H] | 98.7 |
| C-H | C[CH]C1CCCC1C(F)(F)F + hydrogen atom, [H] | 98.5 |
| C-H | CCC1[CH]CCC1C(F)(F)F + hydrogen atom, [H] | 97.8 |
| C-H | CCC1C[CH]CC1C(F)(F)F + hydrogen atom, [H] | 97.1 |
| C-H | CC[C]1CCCC1C(F)(F)F + hydrogen atom, [H] | 96.0 |
| C-C | methyl radical, [CH3] + [CH2]C1CCCC1C(F)(F)F | 89.4 |
| C-C | ethyl radical, [CH2]C + FC(F)(F)C1[CH]CCC1 | 86.1 |

**CCC1CCCC1C(N)=O**

| bond | radicals formed | bond dissociation enthalpy (kcal/mol) |
| --- | --- | --- |
| N-H | CCC1CCCC1C([NH])=O + hydrogen atom, [H] | 112.2 |
| C-H | [CH2]CC1CCCC1C(N)=O + hydrogen atom, [H] | 101.4 |
| C-H | C[CH]C1CCCC1C(N)=O + hydrogen atom, [H] | 98.8 |
| C-N | CCC1CCCC1[C]=O + amino radical, [NH2] | 98.5 |
| C-H | CCC1CC[CH]C1C(N)=O + hydrogen atom, [H] | 96.8 |
| C-H | CCC1[CH]CCC1C(N)=O + hydrogen atom, [H] | 96.8 |
| C-H | CCC1C[CH]CC1C(N)=O + hydrogen atom, [H] | 96.2 |
| C-H | CC[C]1CCCC1C(N)=O + hydrogen atom, [H] | 95.7 |
| C-H | CCC1CCC[C]1C(N)=O + hydrogen atom, [H] | 90.3 |
| C-C | methyl radical, [CH3] + [CH2]C1CCCC1C(N)=O | 88.9 |
| C-C | ethyl radical, [CH2]C + NC(=O)C1[CH]CCC1 | 86.0 |
| C-C | CCC1[CH]CCC1 + N[C]=O | 84.7 |

**CCC1CCCC1C=O**

| bond | radicals formed | bond dissociation enthalpy (kcal/mol) |
| --- | --- | --- |
| C-H | [CH2]CC1CCCC1C=O + hydrogen atom, [H] | 101.5 |
| C-H | C[CH]C1CCCC1C=O + hydrogen atom, [H] | 98.6 |
| C-H | CCC1C[CH]CC1C=O + hydrogen atom, [H] | 97.3 |
| C-H | CCC1[CH]CCC1C=O + hydrogen atom, [H] | 97.2 |
| C-H | CCC1CC[CH]C1C=O + hydrogen atom, [H] | 96.5 |
| C-H | CC[C]1CCCC1C=O + hydrogen atom, [H] | 94.8 |
| C-C | methyl radical, [CH3] + [CH2]C1CCCC1C=O | 89.8 |
| C-H | CCC1CCCC1[C]=O + hydrogen atom, [H] | 89.1 |
| C-H | CCC1CCC[C]1C=O + hydrogen atom, [H] | 86.0 |
| C-C | ethyl radical, [CH2]C + O=CC1[CH]CCC1 | 85.7 |
| C-C | CCC1[CH]CCC1 + formyl radical, [CH]=O | 80.8 |

**CCC1CCCC1CO**

| bond | radicals formed | bond dissociation enthalpy (kcal/mol) |
| --- | --- | --- |
| O-H | CCC1CCCC1C[O] + hydrogen atom, [H] | 104.7 |
| C-H | [CH2]CC1CCCC1CO + hydrogen atom, [H] | 101.2 |
| C-H | C[CH]C1CCCC1CO + hydrogen atom, [H] | 98.7 |
| C-H | CCC1CC[CH]C1CO + hydrogen atom, [H] | 97.9 |
| C-H | CCC1[CH]CCC1CO + hydrogen atom, [H] | 97.1 |
| C-H | CCC1C[CH]CC1CO + hydrogen atom, [H] | 96.6 |
| C-H | CCC1CCC[C]1CO + hydrogen atom, [H] | 96.4 |
| C-H | CC[C]1CCCC1CO + hydrogen atom, [H] | 95.5 |
| C-H | CCC1CCCC1[CH]O + hydrogen atom, [H] | 95.1 |
| C-O | [CH2]C1CCCC1CC + hydroxyl radical, [OH] | 93.9 |
| C-C | methyl radical, [CH3] + [CH2]C1CCCC1CO | 89.4 |
| C-C | ethyl radical, [CH2]C + OCC1[CH]CCC1 | 85.6 |
| C-C | CCC1[CH]CCC1 + [CH2]O | 83.5 |